**Reaction enthalpies from bond strengths, computed (isolated molecules, 298.15 K, bond dissociation enthalpies in kcal/mol, ±0.4 kcal/mol)**

NC(S)CC(=O)O + [H][H] -> NCCC(=O)O + S: ΔH -10.7 kcal/mol
  broken: C-S in NC(S)CC(=O)O 68.3, H-H in [H][H] 104.1
  formed: C-H in NCCC(=O)O 92.2, S-H in S 90.9

NCC(N)CBr + Br -> NCC(N)Br + CBr: ΔH -0.3 kcal/mol
  broken: C-C in NCC(N)CBr 82.9, Br-H in Br 87.2
  formed: C-Br in NCC(N)Br 69.8, C-H in CBr 100.6